## Enthalpies of isomers (computed, isolated molecules, 298.15 K, machine-learned potential, ±0.8 kJ/mol)

### C8H14O

isomer	relative enthalpy (kJ/mol)
CC/C=C\[C@@H](C=O)CC	5.3
CC/C=C/[C@@H](C=O)CC	0.0

### C5H7N3

isomer	relative enthalpy (kJ/mol)
N#C/C=C\C=N/CN	18.8
N#C/C=C/C=N\CN	17.0
N#C/C=C/C=N/CN	0.9
N#C/C=C\C=N\CN	0.0